Conformers (computed, isolated molecules, atoms numbered as in the SMILES, hydrogens last, machine-learned potential, ±0.004 eV):

CO/C=N\OC(=O)CCOC:

| conformer | shape | relative energy (eV) |
| --- | --- | --- |
| 1 | C1-O2-C3-N4 178°; C3-N4-O5-C6 -169°; N4-O5-C6-O7 5°; O5-C6-C8-C9 -141°; C6-C8-C9-O10 70° | 0.000 |
| 2 | C1-O2-C3-N4 180°; C3-N4-O5-C6 -180°; N4-O5-C6-O7 0°; O5-C6-C8-C9 180°; C6-C8-C9-O10 -180° | 0.001 |
| 3 | C1-O2-C3-N4 -180°; C3-N4-O5-C6 -179°; N4-O5-C6-O7 180°; O5-C6-C8-C9 -180°; C6-C8-C9-O10 179° | 0.012 |
| 4 | C1-O2-C3-N4 -179°; C3-N4-O5-C6 -174°; N4-O5-C6-O7 1°; O5-C6-C8-C9 -47°; C6-C8-C9-O10 -60° | 0.033 |

O=C1OC[C@H]([SiH3])[C@H]1C(F)(F)F:

| conformer | shape | relative energy (eV) |
| --- | --- | --- |
| 1 | C5-C7-C8-F9 -57° | 0.000 |
| 2 | C5-C7-C8-F9 -61° | 0.034 |

O=C1OC[C@H]([SiH3])[C@@H]1C(F)(F)F:

| conformer | shape | relative energy (eV) |
| --- | --- | --- |
| 1 | C5-C7-C8-F9 -177° | 0.000 |
| 2 | C5-C7-C8-F9 -65° | 0.050 |

CC(C)[C@H](N)CCF:

| conformer | shape | relative energy (eV) |
| --- | --- | --- |
| 1 | C1-C2-C4-N5 -60°; C2-C4-N5-H17 -173°; C2-C4-C6-C7 -160°; C4-C6-C7-F8 -66° | 0.000 |
| 2 | C1-C2-C4-N5 68°; C2-C4-N5-H17 62°; C2-C4-C6-C7 -164°; C4-C6-C7-F8 67° | 0.001 |
| 3 | C1-C2-C4-N5 -173°; C2-C4-N5-H17 -171°; C2-C4-C6-C7 -163°; C4-C6-C7-F8 -66° | 0.017 |
| 4 | C1-C2-C4-N5 -62°; C2-C4-N5-H17 63°; C2-C4-C6-C7 57°; C4-C6-C7-F8 174° | 0.032 |
| 5 | C1-C2-C4-N5 63°; C2-C4-N5-H17 165°; C2-C4-C6-C7 -55°; C4-C6-C7-F8 -56° | 0.050 |